## Calculated acidities (isolated molecules, 298.15 K, machine-learned potential, ±1.9 kJ/mol)

### NC(CBr)C[N+](=O)[O-]

| ion formed | atom | deprotonation enthalpy (kJ/mol) |
| --- | --- | --- |
| NC([CH-][N+](=O)[O-])CBr | C | 1445 |

### NC(CC=O)CC=O

| ion formed | atom | deprotonation enthalpy (kJ/mol) |
| --- | --- | --- |
| NC([CH-]C=O)CC=O | C | 1475 |
| [NH-]C(CC=O)CC=O | N | 1583 |